Bond dissociation enthalpy by substituent, computed (gas phase, 298.15 K, from a machine-learned potential, ±0.6 kcal/mol)

substituent: molecule, product, bond dissociation enthalpy (kcal/mol)
H: O=[N+]([O-])CNc1ccccc1, O=[N+]([O-])CNc1[c]cccc1 + [H], 112.5
formyl: O=Cc1cccc(NC[N+](=O)[O-])c1, O=Cc1cc[c]c(NC[N+](=O)[O-])c1 + [H], 112.6
carboxy: O=C(O)c1cccc(NC[N+](=O)[O-])c1, O=C(O)c1cc[c]c(NC[N+](=O)[O-])c1 + [H], 112.6
acetyl: CC(=O)c1cccc(NC[N+](=O)[O-])c1, CC(=O)c1cc[c]c(NC[N+](=O)[O-])c1 + [H], 112.7
carbamoyl: NC(=O)c1cccc(NC[N+](=O)[O-])c1, NC(=O)c1cc[c]c(NC[N+](=O)[O-])c1 + [H], 112.7
ethynyl: C#Cc1cccc(NC[N+](=O)[O-])c1, C#Cc1cc[c]c(NC[N+](=O)[O-])c1 + [H], 112.8
aminomethyl: NCc1cccc(NC[N+](=O)[O-])c1, NCc1cc[c]c(NC[N+](=O)[O-])c1 + [H], 112.8
cyano: N#Cc1cccc(NC[N+](=O)[O-])c1, N#Cc1cc[c]c(NC[N+](=O)[O-])c1 + [H], 112.9
trifluoromethyl: O=[N+]([O-])CNc1cccc(C(F)(F)F)c1, O=[N+]([O-])CNc1[c]ccc(C(F)(F)F)c1 + [H], 112.9
isopropyl: CC(C)c1cccc(NC[N+](=O)[O-])c1, CC(C)c1cc[c]c(NC[N+](=O)[O-])c1 + [H], 113.0
methylsulfonyl: CS(=O)(=O)c1cccc(NC[N+](=O)[O-])c1, CS(=O)(=O)c1cc[c]c(NC[N+](=O)[O-])c1 + [H], 113.1
tert-butyl: CC(C)(C)c1cccc(NC[N+](=O)[O-])c1, CC(C)(C)c1cc[c]c(NC[N+](=O)[O-])c1 + [H], 113.1
bromo: O=[N+]([O-])CNc1cccc(Br)c1, O=[N+]([O-])CNc1[c]ccc(Br)c1 + [H], 113.1
acetamido: CC(=O)Nc1cccc(NC[N+](=O)[O-])c1, CC(=O)Nc1cc[c]c(NC[N+](=O)[O-])c1 + [H], 113.3
benzyl: O=[N+]([O-])CNc1cccc(Cc2ccccc2)c1, O=[N+]([O-])CNc1[c]ccc(Cc2ccccc2)c1 + [H], 113.4
fluoro: O=[N+]([O-])CNc1cccc(F)c1, O=[N+]([O-])CNc1[c]ccc(F)c1 + [H], 113.5
methylthio: CSc1cccc(NC[N+](=O)[O-])c1, CSc1cc[c]c(NC[N+](=O)[O-])c1 + [H], 113.6
ethyl: CCc1cccc(NC[N+](=O)[O-])c1, CCc1cc[c]c(NC[N+](=O)[O-])c1 + [H], 113.8
amino: Nc1cccc(NC[N+](=O)[O-])c1, Nc1cc[c]c(NC[N+](=O)[O-])c1 + [H], 113.8
dimethylamino: CN(C)c1cccc(NC[N+](=O)[O-])c1, CN(C)c1cc[c]c(NC[N+](=O)[O-])c1 + [H], 114.0

H: CS(=O)(=O)NCCc1ccccc1, CS([NH])(=O)=O + [CH2]Cc1ccccc1, 90.5
methyl: CCS(=O)(=O)NCCc1ccccc1, CCS([NH])(=O)=O + [CH2]Cc1ccccc1, 90.8
amino: NCS(=O)(=O)NCCc1ccccc1, [NH]S(=O)(=O)CN + [CH2]Cc1ccccc1, 91.1
vinyl: C=CCS(=O)(=O)NCCc1ccccc1, C=CCS([NH])(=O)=O + [CH2]Cc1ccccc1, 91.1
hydroxymethyl: O=S(=O)(CCO)NCCc1ccccc1, [NH]S(=O)(=O)CCO + [CH2]Cc1ccccc1, 91.2
aminomethyl: NCCS(=O)(=O)NCCc1ccccc1, [NH]S(=O)(=O)CCN + [CH2]Cc1ccccc1, 91.3
tert-butyl: CC(C)(C)CS(=O)(=O)NCCc1ccccc1, CC(C)(C)CS([NH])(=O)=O + [CH2]Cc1ccccc1, 91.3
methoxy: COCS(=O)(=O)NCCc1ccccc1, COCS([NH])(=O)=O + [CH2]Cc1ccccc1, 92.3
hydroxy: O=S(=O)(CO)NCCc1ccccc1, [NH]S(=O)(=O)CO + [CH2]Cc1ccccc1, 92.3
formyl: O=CCS(=O)(=O)NCCc1ccccc1, [NH]S(=O)(=O)CC=O + [CH2]Cc1ccccc1, 92.5
mercapto: O=S(=O)(CS)NCCc1ccccc1, [NH]S(=O)(=O)CS + [CH2]Cc1ccccc1, 92.5
methoxycarbonyl: COC(=O)CS(=O)(=O)NCCc1ccccc1, COC(=O)CS([NH])(=O)=O + [CH2]Cc1ccccc1, 93.0
carboxy: O=C(O)CS(=O)(=O)NCCc1ccccc1, [NH]S(=O)(=O)CC(=O)O + [CH2]Cc1ccccc1, 93.3
acetoxy: CC(=O)OCS(=O)(=O)NCCc1ccccc1, CC(=O)OCS([NH])(=O)=O + [CH2]Cc1ccccc1, 93.8
methylthio: CSCS(=O)(=O)NCCc1ccccc1, CSCS([NH])(=O)=O + [CH2]Cc1ccccc1, 94.0
fluoro: O=S(=O)(CF)NCCc1ccccc1, [NH]S(=O)(=O)CF + [CH2]Cc1ccccc1, 94.4
acetamido: CC(=O)NCS(=O)(=O)NCCc1ccccc1, CC(=O)NCS([NH])(=O)=O + [CH2]Cc1ccccc1, 94.6
carbamoyl: NC(=O)CS(=O)(=O)NCCc1ccccc1, [NH]S(=O)(=O)CC(N)=O + [CH2]Cc1ccccc1, 94.9
methylsulfonyl: CS(=O)(=O)CS(=O)(=O)NCCc1ccccc1, CS(=O)(=O)CS([NH])(=O)=O + [CH2]Cc1ccccc1, 95.0
cyano: N#CCS(=O)(=O)NCCc1ccccc1, N#CCS([NH])(=O)=O + [CH2]Cc1ccccc1, 95.4

vinyl: C=CCOCC(C)(C)C, C=C[CH]OCC(C)(C)C + [H], 80.5
4-cyanophenyl: CC(C)(C)COCc1ccc(C#N)cc1, CC(C)(C)CO[CH]c1ccc(C#N)cc1 + [H], 81.4
formyl: CC(C)(C)COCC=O, CC(C)(C)CO[CH]C=O + [H], 82.6
phenyl: CC(C)(C)COCc1ccccc1, CC(C)(C)CO[CH]c1ccccc1 + [H], 83.4
carboxy: CC(C)(C)COCC(=O)O, CC(C)(C)CO[CH]C(=O)O + [H], 87.1
methoxycarbonyl: COC(=O)COCC(C)(C)C, COC(=O)[CH]OCC(C)(C)C + [H], 87.7
nitro: CC(C)(C)COC[N+](=O)[O-], CC(C)(C)CO[CH][N+](=O)[O-] + [H], 92.9
cyclopropyl: CC(C)(C)COCC1CC1, CC(C)(C)CO[CH]C1CC1 + [H], 93.3
dimethylamino: CN(C)COCC(C)(C)C, CN(C)[CH]OCC(C)(C)C + [H], 93.5
methyl: CCOCC(C)(C)C, C[CH]OCC(C)(C)C + [H], 95.0
benzyl: CC(C)(C)COCCc1ccccc1, CC(C)(C)CO[CH]Cc1ccccc1 + [H], 95.1
ethyl: CCCOCC(C)(C)C, CC[CH]OCC(C)(C)C + [H], 95.3
aminomethyl: CC(C)(C)COCCN, CC(C)(C)CO[CH]CN + [H], 95.5
trifluoromethyl: CC(C)(C)COCC(F)(F)F, CC(C)(C)CO[CH]C(F)(F)F + [H], 95.7
tert-butyl: CC(C)(C)COCC(C)(C)C, CC(C)(C)[CH]OCC(C)(C)C + [H], 95.9
H: COCC(C)(C)C, [CH2]OCC(C)(C)C + [H], 96.1
hydroxy: CC(C)(C)COCO, CC(C)(C)CO[CH]O + [H], 96.2
bromo: CC(C)(C)COCBr, CC(C)(C)CO[CH]Br + [H], 96.9
acetoxy: CC(=O)OCOCC(C)(C)C, CC(=O)O[CH]OCC(C)(C)C + [H], 98.3
fluoro: CC(C)(C)COCF, CC(C)(C)CO[CH]F + [H], 99.1